## Computed conformers (gas phase, atoms numbered as in the SMILES, hydrogens last, ±0.4 kJ/mol)

### COC(=O)/C=C/[C@H]1C[C@@H]1S

{"conformer": "1", "shape": "C1-O2-C3-O4 0°; O2-C3-C5-C6 -178°; C5-C6-C7-C8 8°; C8-C9-S10-H20 -146°", "delta_e_kj_per_mol": 0.0}
{"conformer": "2", "shape": "C1-O2-C3-O4 0°; O2-C3-C5-C6 -179°; C5-C6-C7-C8 10°; C8-C9-S10-H20 73°", "delta_e_kj_per_mol": 1.2}
{"conformer": "3", "shape": "C1-O2-C3-O4 0°; O2-C3-C5-C6 179°; C5-C6-C7-C8 -71°; C8-C9-S10-H20 -143°", "delta_e_kj_per_mol": 1.6}
{"conformer": "4", "shape": "C1-O2-C3-O4 0°; O2-C3-C5-C6 179°; C5-C6-C7-C8 -83°; C8-C9-S10-H20 72°", "delta_e_kj_per_mol": 2.0}

### COC(=O)/C=C\[C@H]1C[C@H]1S

{"conformer": "1", "shape": "C1-O2-C3-O4 0°; O2-C3-C5-C6 180°; C5-C6-C7-C8 145°; C8-C9-S10-H20 144°", "delta_e_kj_per_mol": 0.0}
{"conformer": "2", "shape": "C1-O2-C3-O4 0°; O2-C3-C5-C6 -180°; C5-C6-C7-C8 144°; C8-C9-S10-H20 -70°", "delta_e_kj_per_mol": 2.7}

### COC(=O)/C=C\[C@H]1C[C@@H]1S

{"conformer": "1", "shape": "C1-O2-C3-O4 0°; O2-C3-C5-C6 -180°; C5-C6-C7-C8 148°; C8-C9-S10-H20 -141°", "delta_e_kj_per_mol": 0.0}
{"conformer": "2", "shape": "C1-O2-C3-O4 0°; O2-C3-C5-C6 178°; C5-C6-C7-C8 146°; C8-C9-S10-H20 74°", "delta_e_kj_per_mol": 1.4}
{"conformer": "3", "shape": "C1-O2-C3-O4 -1°; O2-C3-C5-C6 2°; C5-C6-C7-C8 149°; C8-C9-S10-H20 -143°", "delta_e_kj_per_mol": 6.4}

### COC(=O)/C=C/[C@H]1C[C@H]1c1ccc(C)cc1

{"conformer": "1", "shape": "C1-O2-C3-O4 1°; O2-C3-C5-C6 1°; C5-C6-C7-C8 147°; C8-C9-C10-C11 142°", "delta_e_kj_per_mol": 0.0}
{"conformer": "2", "shape": "C1-O2-C3-O4 0°; O2-C3-C5-C6 1°; C5-C6-C7-C8 146°; C8-C9-C10-C11 -37°", "delta_e_kj_per_mol": 0.0}
{"conformer": "3", "shape": "C1-O2-C3-O4 1°; O2-C3-C5-C6 1°; C5-C6-C7-C8 147°; C8-C9-C10-C11 -37°", "delta_e_kj_per_mol": 0.0}
{"conformer": "4", "shape": "C1-O2-C3-O4 0°; O2-C3-C5-C6 179°; C5-C6-C7-C8 -19°; C8-C9-C10-C11 -36°", "delta_e_kj_per_mol": 4.2}
{"conformer": "5", "shape": "C1-O2-C3-O4 0°; O2-C3-C5-C6 0°; C5-C6-C7-C8 -16°; C8-C9-C10-C11 -39°", "delta_e_kj_per_mol": 7.4}